**Enthalpies of isomers (calculated, gas phase, 298.15 K)**

C10H11FS (±0.02 eV)

| isomer | ΔH relative to the lowest isomer listed (eV) |
| --- | --- |
| CS/C=C(\C)c1ccc(F)cc1 | 0.000 |
| CSC/C=C/c1cccc(F)c1 | 0.065 |
| CSc1cccc(/C=C/CF)c1 | 0.177 |
| CS/C=C/c1cccc(CF)c1 | 0.181 |

C13H23F2NO (±0.012 eV)

| isomer | ΔH relative to the lowest isomer listed (eV) |
| --- | --- |
| FC(F)[C@@H]1CCC[C@H](CN[C@@H]2CCCOC2)C1 | 0.000 |
| FC(F)[C@@H]1CCC[C@@H](CN[C@@H]2CCCOC2)C1 | 0.001 |
| FC(F)[C@@H]1CCC[C@H](CN[C@H]2CCCOC2)C1 | 0.006 |
| FC(F)[C@@H]1CCC[C@@H](CN[C@H]2CCCOC2)C1 | 0.124 |

C13H12O2 (±0.011 eV)

| isomer | ΔH relative to the lowest isomer listed (eV) |
| --- | --- |
| C#C/C=C/C(=O)OCCc1ccccc1 | 0.000 |
| C#C/C=C\C(=O)OCCc1ccccc1 | 0.107 |

C9H13N3O2 (±0.03 eV)

| isomer | ΔH relative to the lowest isomer listed (eV) |
| --- | --- |
| NC[C@@H](Nc1ccc(N)cc1)C(=O)O | 0.000 |
| N[C@@H](C(=O)NCCO)c1ccncc1 | 0.401 |
| O=C(OC1CCCCC1)c1cn[nH]n1 | 0.850 |

C7H15BO2 (±0.02 eV)

| isomer | ΔH relative to the lowest isomer listed (eV) |
| --- | --- |
| OB(O)C1CCCCCC1 | 0.000 |
| CC(C)(C)C/C=C/B(O)O | 0.062 |
| CC(C)(C)/C=C/CB(O)O | 0.081 |
| OB(O)CCCC1CCC1 | 0.579 |
| CC(C)(C)BCCC(=O)O | 2.732 |

C11H20N2S2 (±0.011 eV)

| isomer | ΔH relative to the lowest isomer listed (eV) |
| --- | --- |
| CS[C@@]1(S)CCC[C@@H]1/N=C/[C@H]1CCNC1 | 0.000 |
| CS[C@@]1(S)CCC[C@H]1/N=C/[C@@H]1CCNC1 | 0.061 |
| CS[C@@]1(S)CCC[C@@H]1/N=C\[C@@H]1CCNC1 | 0.168 |
| CS[C@@]1(S)CCC[C@@H]1/N=C\[C@H]1CCNC1 | 0.187 |

C10H9FN2O2 (±0.03 eV)

| isomer | ΔH relative to the lowest isomer listed (eV) |
| --- | --- |
| COC(=O)NCc1ccc(C#N)cc1F | 0.000 |
| C[C@@H](C#N)Oc1ccc(F)cc1C(N)=O | 0.372 |
| COCc1cc(O)c2c(F)cncc2n1 | 0.822 |

C6H6ClN (±0.016 eV)

| isomer | ΔH relative to the lowest isomer listed (eV) |
| --- | --- |
| Cc1cccnc1Cl | 0.000 |
| C#C[C@@H](C#N)CCCl | 2.145 |